## Conformers, computed (gas phase, atoms numbered as in the SMILES, hydrogens last, machine-learned potential, ±0.004 eV)

### CC(=O)C/C=N\OC(=O)Cc1ccc(F)cc1

| conformer | shape | ΔE (eV) |
| --- | --- | --- |
| 1 | C1-C2-C4-C5 34°; C2-C4-C5-N6 59°; C5-N6-O7-C8 -173°; N6-O7-C8-O9 -3°; O7-C8-C10-C11 -79° | 0.000 |
| 2 | C1-C2-C4-C5 -65°; C2-C4-C5-N6 92°; C5-N6-O7-C8 -162°; N6-O7-C8-O9 -174°; O7-C8-C10-C11 73° | 0.022 |
| 3 | C1-C2-C4-C5 39°; C2-C4-C5-N6 60°; C5-N6-O7-C8 169°; N6-O7-C8-O9 1°; O7-C8-C10-C11 72° | 0.033 |
| 4 | C1-C2-C4-C5 -69°; C2-C4-C5-N6 97°; C5-N6-O7-C8 -157°; N6-O7-C8-O9 7°; O7-C8-C10-C11 -69° | 0.034 |

### C(=C/N1CCC[C@@H]2SCC[C@@H]2C1)/[C@H]1SCC[C@@H]2CC[C@@H]21

| conformer | shape | ΔE (eV) |
| --- | --- | --- |
| 1 | C1-C2-N3-C4 -1°; C2-C1-C13-S14 95° | 0.000 |
| 2 | C1-C2-N3-C4 -9°; C2-C1-C13-S14 95° | 0.043 |
| 3 | C1-C2-N3-C4 157°; C2-C1-C13-S14 109° | 0.081 |
| 4 | C1-C2-N3-C4 172°; C2-C1-C13-S14 111° | 0.232 |
| 5 | C1-C2-N3-C4 -57°; C2-C1-C13-S14 105° | 0.251 |

### C#C[C@@H]1Cc2c1cc(O)c(OC)c2CC(=O)c1ncsn1

| conformer | shape | ΔE (eV) |
| --- | --- | --- |
| 1 | C7-C8-O9-H27 172°; C8-C10-O11-C12 -102°; C10-C13-C14-C15 33°; C13-C14-C15-O16 -127°; C14-C15-C17-N18 -164° | 0.000 |
| 2 | C7-C8-O9-H27 -173°; C8-C10-O11-C12 102°; C10-C13-C14-C15 -35°; C13-C14-C15-O16 128°; C14-C15-C17-N18 163° | 0.001 |
| 3 | C7-C8-O9-H27 -167°; C8-C10-O11-C12 83°; C10-C13-C14-C15 71°; C13-C14-C15-O16 -121°; C14-C15-C17-N18 -150° | 0.028 |
| 4 | C7-C8-O9-H27 167°; C8-C10-O11-C12 -84°; C10-C13-C14-C15 -73°; C13-C14-C15-O16 119°; C14-C15-C17-N18 154° | 0.039 |
| 5 | C7-C8-O9-H27 -170°; C8-C10-O11-C12 91°; C10-C13-C14-C15 97°; C13-C14-C15-O16 -5°; C14-C15-C17-N18 -1° | 0.061 |

### N#CC[C@@H]1CC[C@@H](C(F)(F)F)C1

| conformer | shape | ΔE (eV) |
| --- | --- | --- |
| 1 | C2-C3-C4-C5 59°; C6-C7-C8-F9 63° | 0.000 |
| 2 | C2-C3-C4-C5 -62°; C6-C7-C8-F9 64° | 0.023 |
| 3 | C2-C3-C4-C5 176°; C6-C7-C8-F9 63° | 0.033 |
| 4 | C2-C3-C4-C5 58°; C6-C7-C8-F9 -64° | 0.042 |

### CN[C@@H]([C@H]1Cc2[nH]ncc2S[C@@H](C#N)C1)S(C)(=O)=O

| conformer | shape | ΔE (eV) |
| --- | --- | --- |
| 1 | C1-N2-C3-C4 110°; N2-C3-C4-C5 170°; N2-C3-S16-C17 41°; hydrogen bond N7-H···O18 2.15 Å | 0.000 |
| 2 | C1-N2-C3-C4 166°; N2-C3-C4-C5 -67°; N2-C3-S16-C17 92° | 0.003 |
| 3 | C1-N2-C3-C4 63°; N2-C3-C4-C5 70°; N2-C3-S16-C17 67° | 0.014 |
| 4 | C1-N2-C3-C4 167°; N2-C3-C4-C5 -160°; N2-C3-S16-C17 94° | 0.019 |
| 5 | C1-N2-C3-C4 162°; N2-C3-C4-C5 -67°; N2-C3-S16-C17 -160° | 0.045 |

### C=C[C@@H]1CC[C@@H](S)[C@@H](O)C1

| conformer | shape | ΔE (eV) |
| --- | --- | --- |
| 1 | C1-C2-C3-C4 -120°; C5-C6-S7-H20 -173°; C6-C8-O9-H22 -50°; C2 on C3 equatorial; S7 on C6 equatorial; O9 on C8 axial | 0.000 |
| 2 | C1-C2-C3-C4 3°; C5-C6-S7-H20 -173°; C6-C8-O9-H22 -50°; C2 on C3 equatorial; S7 on C6 equatorial; O9 on C8 axial | 0.010 |
| 3 | C1-C2-C3-C4 2°; C5-C6-S7-H20 39°; C6-C8-O9-H22 -63°; C2 on C3 equatorial; S7 on C6 equatorial; O9 on C8 axial | 0.028 |
| 4 | C1-C2-C3-C4 -120°; C5-C6-S7-H20 72°; C6-C8-O9-H22 -173°; C2 on C3 equatorial; S7 on C6 equatorial; O9 on C8 axial | 0.073 |
| 5 | C1-C2-C3-C4 121°; C5-C6-S7-H20 71°; C6-C8-O9-H22 -173°; C2 on C3 equatorial; S7 on C6 equatorial; O9 on C8 axial | 0.087 |